# Conformers of CC(=O)C/C=C\[C@@H](O)[C@H]1CO1 (calculated, gas phase, atoms numbered as in the SMILES, hydrogens last, ±0.4 kJ/mol)

conformer  shape                                                                                                                        ΔE (kJ/mol)
1          C1-C2-C4-C5 145°; C2-C4-C5-C6 91°; C5-C6-C7-O8 -38°; C6-C7-O8-H20 -26°; C6-C7-C9-C10 -142°; hydrogen bond O8-H···O3 1.92 Å   0.0
2          C1-C2-C4-C5 -100°; C2-C4-C5-C6 -82°; C5-C6-C7-O8 0°; C6-C7-O8-H20 62°; C6-C7-C9-C10 -34°; hydrogen bond O8-H···O3 1.88 Å     0.2
3          C1-C2-C4-C5 -146°; C2-C4-C5-C6 -79°; C5-C6-C7-O8 97°; C6-C7-O8-H20 -53°; C6-C7-C9-C10 -130°; hydrogen bond O8-H···O3 1.98 Å  2.3
4          C1-C2-C4-C5 85°; C2-C4-C5-C6 81°; C5-C6-C7-O8 130°; C6-C7-O8-H20 79°; C6-C7-C9-C10 -152°; hydrogen bond O8-H···O11 2.19 Å    2.4
5          C1-C2-C4-C5 -153°; C2-C4-C5-C6 -76°; C5-C6-C7-O8 102°; C6-C7-O8-H20 -58°; C6-C7-C9-C10 85°; hydrogen bond O8-H···O3 2.02 Å   3.4